## Conformers, calculated (gas phase, atoms numbered as in the SMILES, hydrogens last, from a machine-learned potential, ±0.4 kJ/mol)

### CC(=O)N[C@H]1CO[C@@H](C(C)(C)C)C1

| conformer | shape | relative energy (kJ/mol) |
| --- | --- | --- |
| 1 | C1-C2-N4-C5 170°; C2-N4-C5-C6 176°; O7-C8-C9-C10 61° | 0.0 |
| 2 | C1-C2-N4-C5 177°; C2-N4-C5-C6 163°; O7-C8-C9-C10 180° | 7.7 |
| 3 | C1-C2-N4-C5 -180°; C2-N4-C5-C6 70°; O7-C8-C9-C10 58° | 9.0 |
| 4 | C1-C2-N4-C5 -179°; C2-N4-C5-C6 -62°; O7-C8-C9-C10 179° | 10.3 |
| 5 | C1-C2-N4-C5 -18°; C2-N4-C5-C6 171°; O7-C8-C9-C10 -179° | 12.3 |

### CC(=O)[C@H](C)Cc1ccccc1

| conformer | shape | relative energy (kJ/mol) |
| --- | --- | --- |
| 1 | C1-C2-C4-C5 -126°; C2-C4-C6-C7 -59°; C4-C6-C7-C8 95° | 0.0 |
| 2 | C1-C2-C4-C5 -81°; C2-C4-C6-C7 -174°; C4-C6-C7-C8 -103° | 4.8 |

### CC(C)(C)c1cc2ncncc2cn1

| conformer | shape | relative energy (kJ/mol) |
| --- | --- | --- |
| 1 | C1-C2-C5-C6 0° | 0.0 |
| 2 | C1-C2-C5-C6 179° | 7.3 |

### CC(=O)N/C=C/[C@H]1CCCN[C@]1(B(O)O)[Si](C)(C)C

| conformer | shape | relative energy (kJ/mol) |
| --- | --- | --- |
| 1 | C1-C2-N4-C5 -178°; C2-N4-C5-C6 -180°; C5-C6-C7-C8 -7°; N11-C12-B13-O14 157°; C12-B13-O14-H34 -5°; C6 on C7 equatorial; B13 on C12 axial; Si16 on C12 equatorial; hydrogen bond O15-H···N11 2.17 Å | 0.0 |
| 2 | C1-C2-N4-C5 176°; C2-N4-C5-C6 179°; C5-C6-C7-C8 116°; N11-C12-B13-O14 -172°; C12-B13-O14-H34 -175°; C6 on C7 axial; B13 on C12 equatorial; Si16 on C12 axial; hydrogen bond O15-H···N11 2.10 Å | 8.3 |
| 3 | C1-C2-N4-C5 -179°; C2-N4-C5-C6 178°; C5-C6-C7-C8 116°; N11-C12-B13-O14 8°; C12-B13-O14-H34 5°; C6 on C7 axial; B13 on C12 equatorial; Si16 on C12 axial; hydrogen bond O14-H···N11 2.10 Å | 8.6 |
| 4 | C1-C2-N4-C5 0°; C2-N4-C5-C6 176°; C5-C6-C7-C8 -7°; N11-C12-B13-O14 162°; C12-B13-O14-H34 -6°; C6 on C7 equatorial; B13 on C12 axial; Si16 on C12 equatorial | 17.7 |
| 5 | C1-C2-N4-C5 -178°; C2-N4-C5-C6 -176°; C5-C6-C7-C8 -76°; N11-C12-B13-O14 166°; C12-B13-O14-H34 -6°; C6 on C7 axial; B13 on C12 equatorial; Si16 on C12 axial; hydrogen bond O15-H···N11 2.23 Å | 30.8 |